## Computed electron affinities of radicals (gas phase, 298.15 K, ±0.5 kcal/mol)

| radical | anion | electron affinity (kcal/mol) |
| --- | --- | --- |
| C=CCC1=N[N]CC1 | C=CCC1=N[N-]CC1 | 26.7 |
| OC1CCCC[N]1 | OC1CCCC[N-]1 | 27.0 |
| C#CCC1=N[N]CC1 | C#CCC1=N[N-]CC1 | 29.1 |
| CC#CC1=N[N]CC1 | CC#CC1=N[N-]CC1 | 32.0 |
| CC(=O)CC1=N[N]CC1 | CC(=O)CC1=N[N-]CC1 | 33.5 |
| BrC1=N[N]CC1 | BrC1=N[N-]CC1 | 36.7 |
| CC(=O)[CH]C1=NNCC1 | CC(=O)[CH-]C1=NNCC1 | 42.3 |
| [O]C1CCCCN1 | [O-]C1CCCCN1 | 47.2 |
| [CH2]C(=O)CC1=NNCC1 | [CH2-]C(=O)CC1=NNCC1 | 48.8 |
| [O]CC1CCCC(S)N1 | [O-]CC1CCCC(S)N1 | 51.8 |
| [O]C1CCCC(F)N1 | [O-]C1CCCC(F)N1 | 51.9 |
| OCC1CCCC([S])N1 | OCC1CCCC([S-])N1 | 54.7 |
| [S]C1CCCC(S)N1 | [S-]C1CCCC(S)N1 | 57.6 |
| OC1CCCC([S])N1 | OC1CCCC([S-])N1 | 60.5 |
| [C]#CCC1=NNCC1 | [C-]#CCC1=NNCC1 | 72.1 |